**Conformers of N[C@@H]1C[C@H]1/C=C\Br, computed (isolated molecules, atoms numbered as in the SMILES, hydrogens last, machine-learned potential, ±0.1 kcal/mol)**

{"conformer": "1", "shape": "H8-N1-C2-C3 156°; C3-C4-C5-C6 -147°", "delta_e_kcal_per_mol": 0.00}
{"conformer": "2", "shape": "H8-N1-C2-C3 153°; C3-C4-C5-C6 143°", "delta_e_kcal_per_mol": 1.34}
{"conformer": "3", "shape": "H8-N1-C2-C3 23°; C3-C4-C5-C6 -148°", "delta_e_kcal_per_mol": 1.47}
{"conformer": "4", "shape": "H8-N1-C2-C3 157°; C3-C4-C5-C6 35°", "delta_e_kcal_per_mol": 2.78}